Calculated geometry (isolated molecules, Å, at the energy minimum)

23
C8H14O
O -2.14 1.22 -0.16
H 1.46 -1.48 2.20
C -0.50 -2.11 2.56
H -0.22 -1.20 -0.34
H -0.33 1.93 -2.49
H 1.03 1.42 -3.49
C 0.47 -0.03 -1.98
C 0.42 -1.19 2.24
C 0.55 0.63 0.49
C 0.11 0.24 1.91
H 0.39 1.70 0.36
H 1.45 -0.51 -1.93
C -1.63 0.29 -0.73
H -1.55 -1.85 2.61
C 0.62 1.41 -2.48
H 1.62 0.44 0.38
H -0.12 -0.60 -2.70
H 0.64 0.89 2.62
C -0.19 -0.14 -0.60
H -0.22 -3.12 2.79
H -0.95 0.43 2.03
H -2.22 -0.32 -1.44
H 1.30 1.98 -1.84
SMILES: C=CCC[C@@H](C=O)CC

24
C8H14O2
C 1.27 1.03 0.71
H 1.25 -1.94 0.22
C -0.20 1.93 2.52
H 0.36 3.03 0.85
H 0.76 1.56 -1.31
O -1.67 -0.98 -2.60
H -0.79 2.72 2.96
H -0.15 0.99 3.07
C -0.66 0.07 -0.67
H -1.12 0.95 -2.64
C -0.79 -1.25 0.09
C 0.76 0.66 -0.69
H 2.30 1.39 0.61
H -1.30 0.81 -0.18
H -0.33 -2.46 -2.02
H -1.76 -1.68 -0.15
C 0.30 -2.27 -0.19
C -1.18 -0.00 -2.07
H -0.80 -1.04 1.17
H 1.31 0.14 1.35
C 0.44 2.08 1.37
H 1.44 -0.05 -1.16
H 0.04 -3.21 0.32
O 0.52 -2.49 -1.57
SMILES: C=CCC[C@@H](C=O)CCO

24
C8H13NO2
H -1.62 -1.76 3.00
O -0.92 2.85 0.20
H 1.53 1.28 1.18
C -1.27 -0.77 3.29
H -1.26 1.07 1.47
H 1.83 0.57 -1.13
H -2.10 -0.07 3.24
N -0.40 0.55 1.45
H 0.56 -1.88 -4.47
H -0.17 -0.21 -4.19
H 0.88 2.86 -0.68
C 0.30 -1.31 -2.46
H 1.48 -0.78 -0.06
H 0.71 -2.24 -2.08
O 0.98 -0.90 2.48
H -0.90 -0.84 4.31
C -0.12 -0.39 2.39
C -0.12 -0.30 -1.44
C 0.16 2.37 -0.01
C 1.04 0.10 -0.54
H -0.55 0.57 -1.94
H -0.91 -0.73 -0.81
C 0.63 1.07 0.59
C 0.23 -1.12 -3.78
SMILES: C=CCC[C@@H](C=O)NC(C)=O

30
C13H16O
C -1.09 -2.46 -2.15
H -0.47 1.35 -3.10
H -1.08 -1.14 -3.77
H 0.44 0.48 4.88
H 2.73 1.56 -1.21
H -1.03 1.99 -1.57
H -2.62 0.33 -2.36
C 0.40 -0.12 2.82
C 0.27 -0.41 4.29
C 0.20 1.41 0.95
H 1.22 -1.63 -0.12
C 0.60 0.41 0.06
H 1.10 -0.18 -1.91
C 0.69 0.72 -1.42
H 0.98 -1.18 4.60
C 0.81 -1.11 1.93
C 1.73 1.80 -1.61
H -0.79 -3.32 -2.74
O 1.52 2.86 -2.15
C -0.64 1.09 -2.05
H -0.20 1.93 2.99
C -1.26 -1.26 -2.70
C -1.68 -0.03 -1.95
H -0.03 2.40 0.59
H -1.85 -0.29 -0.91
H -0.74 -0.78 4.52
C 0.91 -0.85 0.56
C 0.10 1.14 2.31
H 1.05 -2.10 2.30
H -1.25 -2.62 -1.09
SMILES: C=CCC[C@@H](C=O)c1ccc(C)cc1

24
C10H12O2
C 1.11 1.25 2.46
H -1.74 -0.67 1.64
H -1.85 -3.39 1.26
C -1.42 -1.23 0.77
H 1.72 2.64 1.02
H -0.84 1.33 0.03
C -0.53 0.67 -0.79
H 1.24 0.20 -1.89
C 1.83 0.62 0.15
H 1.68 -0.40 0.51
H 0.92 2.00 3.22
C -1.40 1.05 -1.97
C -1.48 -2.65 0.58
O -0.57 -1.71 -1.23
H -2.48 0.82 -1.85
H 1.10 1.88 -1.45
H -0.78 -3.77 -1.23
C 1.55 1.59 1.25
C -0.95 -2.88 -0.65
C 0.95 0.87 -1.08
O -0.99 1.56 -2.98
H 2.88 0.70 -0.15
H 0.93 0.22 2.72
C -0.87 -0.71 -0.35
SMILES: C=CCC[C@@H](C=O)c1ccco1